Effects of one substituent, computed (isolated molecules, 298.15 K, machine-learned potential, ±2 kJ/mol)

Addition of methanol to the carbonyl group with CO

- methylsulfinyl: C=CC(=O)CS(C)=O | C=CC(O)(CS(C)=O)OC | -44.9
- chloro: C=CC(=O)CCl | C=CC(O)(CCl)OC | -44.5
- mercapto: C=CC(=O)CS | C=CC(O)(CS)OC | -44.3
- acetamido: C=CC(=O)CNC(C)=O | C=CC(O)(CNC(C)=O)OC | -41.0
- ethynyl: C#CCC(=O)C=C | C#CCC(O)(C=C)OC | -40.7
- 4-cyanophenyl: C=CC(=O)Cc1ccc(C#N)cc1 | C=CC(O)(Cc1ccc(C#N)cc1)OC | -39.7
- propynyl: C=CC(=O)CC#CC | C=CC(O)(CC#CC)OC | -39.6
- phenyl: C=CC(=O)Cc1ccccc1 | C=CC(O)(Cc1ccccc1)OC | -38.6
- fluoromethyl: C=CC(=O)CCF | C=CC(O)(CCF)OC | -37.6
- methoxymethyl: C=CC(=O)CCOC | C=CC(O)(CCOC)OC | -37.4
- carboxy: C=CC(=O)CC(=O)O | C=CC(O)(CC(=O)O)OC | -35.7
- isopropenyl: C=CC(=O)CC(=C)C | C=CC(O)(CC(=C)C)OC | -35.2
- propargyl: C#CCCC(=O)C=C | C#CCCC(O)(C=C)OC | -34.1
- chloromethyl: C=CC(=O)CCCl | C=CC(O)(CCCl)OC | -34.0
- benzyl: C=CC(=O)CCc1ccccc1 | C=CC(O)(CCc1ccccc1)OC | -33.2
- carboxymethyl: C=CC(=O)CCC(=O)O | C=CC(O)(CCC(=O)O)OC | -30.3
- difluoromethyl: C=CC(=O)CC(F)F | C=CC(O)(CC(F)F)OC | -29.9
- 4-methoxyphenyl: C=CC(=O)Cc1ccc(OC)cc1 | C=CC(O)(Cc1ccc(OC)cc1)OC | -29.6
- methyl: C=CC(=O)CC | C=CC(O)(CC)OC | -28.9
- allyl: C=CCCC(=O)C=C | C=CCCC(O)(C=C)OC | -28.8

Bond dissociation enthalpy

substituent: molecule | product | bond dissociation enthalpy (kJ/mol)
- methylthio: CSCOC(=O)NCC(C)=O | CSCOC(=O)N[CH]C(C)=O + [H] | 336.0
- bromo: CC(=O)CNC(=O)OCBr | CC(=O)[CH]NC(=O)OCBr + [H] | 336.7
- tert-butyl: CC(=O)CNC(=O)OCC(C)(C)C | CC(=O)[CH]NC(=O)OCC(C)(C)C + [H] | 337.7
- H: COC(=O)NCC(C)=O | COC(=O)N[CH]C(C)=O + [H] | 338.5
- cyclopropyl: CC(=O)CNC(=O)OCC1CC1 | CC(=O)[CH]NC(=O)OCC1CC1 + [H] | 338.5
- aminomethyl: CC(=O)CNC(=O)OCCN | CC(=O)[CH]NC(=O)OCCN + [H] | 338.6
- phenyl: CC(=O)CNC(=O)OCc1ccccc1 | CC(=O)[CH]NC(=O)OCc1ccccc1 + [H] | 338.6
- methoxy: COCOC(=O)NCC(C)=O | COCOC(=O)N[CH]C(C)=O + [H] | 338.7
- vinyl: C=CCOC(=O)NCC(C)=O | C=CCOC(=O)N[CH]C(C)=O + [H] | 338.8
- benzyl: CC(=O)CNC(=O)OCCc1ccccc1 | CC(=O)[CH]NC(=O)OCCc1ccccc1 + [H] | 338.9
- ethynyl: C#CCOC(=O)NCC(C)=O | C#CCOC(=O)N[CH]C(C)=O + [H] | 340.4
- amino: CC(=O)CNC(=O)OCN | CC(=O)[CH]NC(=O)OCN + [H] | 340.6
- methoxycarbonyl: COC(=O)COC(=O)NCC(C)=O | COC(=O)COC(=O)N[CH]C(C)=O + [H] | 340.8
- formyl: CC(=O)CNC(=O)OCC=O | CC(=O)[CH]NC(=O)OCC=O + [H] | 342.0
- hydroxy: CC(=O)CNC(=O)OCO | CC(=O)[CH]NC(=O)OCO + [H] | 342.1
- chloro: CC(=O)CNC(=O)OCCl | CC(=O)[CH]NC(=O)OCCl + [H] | 342.8
- cyano: CC(=O)CNC(=O)OCC#N | CC(=O)[CH]NC(=O)OCC#N + [H] | 345.8
- nitro: CC(=O)CNC(=O)OC[N+](=O)[O-] | CC(=O)[CH]NC(=O)OC[N+](=O)[O-] + [H] | 347.4
- carbamoyl: CC(=O)CNC(=O)OCC(N)=O | CC(=O)[CH]NC(=O)OCC(N)=O + [H] | 347.8
- methylsulfonyl: CC(=O)CNC(=O)OCS(C)(=O)=O | CC(=O)[CH]NC(=O)OCS(C)(=O)=O + [H] | 347.8

Loss of water

substituent: molecule | product | reaction enthalpy (kJ/mol)
- silyl: OC([SiH3])CBr | [SiH3]C=CBr + O | 29.9
- cyano: N#CC(O)CBr | N#CC=CBr + O | 36.7
- mercapto: OC(S)CBr | SC=CBr + O | 44.8
- H: OCCBr | C=CBr + O | 49.6
- amino: NC(O)CBr | NC=CBr + O | 50.9
- hydroxy: OC(O)CBr | OC=CBr + O | 62.1